## Geometry, computed (isolated molecules, Å, at the energy minimum)

### CP(C)c1ccc(NS(=O)(=O)C2CCOCC2)cc1, C13H20NO3PS

Rotational constants (GHz): 0.543, 0.159, 0.142

39
CP(C)c1ccc(NS(=O)(=O)C2CCOCC2)cc1 C13H20NO3PS
C -1.152 2.288 0.872
H -0.279 -1.284 2.051
H 2.005 -3.431 -3.633
O -2.513 -3.242 -1.068
C -0.923 -1.145 -2.667
O -0.764 -3.154 0.697
O 0.816 -1.903 -4.185
C -0.280 -1.943 -1.541
H -0.290 -0.259 -4.535
S -1.484 -2.541 -0.371
H -0.537 3.470 4.543
C 2.465 3.099 2.291
H -1.410 3.287 0.544
H 2.227 -1.950 -2.683
C -1.826 1.196 0.337
H -3.006 -0.936 -0.376
C 0.149 -0.765 -3.679
H -2.602 1.345 -0.404
N -2.225 -1.187 0.212
H 1.094 4.094 4.800
H 1.047 -3.637 -1.310
C 1.482 -2.607 -3.154
H -0.180 -3.830 -2.569
P 0.707 3.608 2.461
C 0.165 0.815 2.221
C -1.506 -0.094 0.753
H 0.877 -0.088 -3.212
H -1.685 -1.755 -3.155
H -1.393 -0.238 -2.284
H 0.383 -1.301 -0.951
C 0.509 3.342 4.270
H 2.672 2.136 2.759
C -0.510 -0.286 1.712
H 0.935 0.645 2.963
C 0.509 -3.122 -2.105
H 0.841 2.352 4.584
H 3.093 3.857 2.761
H 2.729 3.047 1.236
C -0.139 2.118 1.815

### CC(=O)N[C@@](C)(c1cc(Br)ccc1F)[C@@H]1CCC[C@@H]1N, C15H20BrFN2O

Rotational constants (GHz): 0.382, 0.182, 0.162

40
CC(=O)N[C@@](C)(c1cc(Br)ccc1F)[C@@H]1CCC[C@@H]1N C15H20BrFN2O
C -0.847 -0.271 2.242
H 3.661 -0.791 1.610
H 0.112 1.754 -0.176
F -0.353 -2.919 0.952
C -0.386 -0.032 0.796
H 4.229 0.835 1.257
C -1.744 2.072 0.603
C -1.909 -0.485 -1.215
C -1.693 3.486 0.068
H 0.428 0.464 -2.025
C -1.731 -3.229 -0.892
H 1.275 -1.311 1.120
H -2.371 3.557 -0.782
H -1.636 -4.292 -0.731
H -2.060 4.159 0.839
O -2.753 1.625 1.121
C 2.052 0.627 1.473
H 1.569 -1.336 -1.174
H -0.411 0.490 2.888
C 3.431 0.122 1.059
H 3.650 0.648 -1.036
H -1.927 -0.202 2.314
H -0.517 -1.250 2.578
C 1.769 -0.367 -0.711
Br -3.584 -0.616 -3.498
C -1.138 -0.972 -0.158
N -0.595 1.366 0.433
H 3.847 -1.069 -0.737
H 1.890 0.592 2.548
C 1.132 -0.316 0.696
C 3.280 -0.188 -0.441
H 1.964 0.888 -2.314
C -1.081 -2.359 -0.037
H -3.004 -3.379 -2.621
N 1.295 0.732 -1.571
H -2.009 0.580 -1.354
H -0.697 3.793 -0.241
H 1.914 1.658 1.144
C -2.488 -2.720 -1.939
C -2.563 -1.345 -2.086

### O=C(OC1CCCC1)[C@@]1(/C=N\O)CO1, C9H13NO4

Rotational constants (GHz): 1.207, 0.498, 0.433

27
O=C(OC1CCCC1)[C@@]1(/C=N\O)CO1 C9H13NO4
H 1.604 -4.218 0.070
N 2.517 -0.973 0.746
C -1.615 1.047 0.769
H -1.566 3.153 1.313
H -0.239 -4.057 -0.063
C -0.734 2.093 -1.225
C -1.246 0.768 -0.691
O -1.474 -1.878 -0.319
O -0.112 -0.136 -0.752
H 0.996 2.131 0.049
H -1.595 2.728 -1.447
H 2.933 -1.600 -1.108
H 1.836 -0.549 2.427
O 0.882 -3.185 -1.640
H -2.693 1.175 0.853
C -0.380 -1.416 -0.512
H -2.055 0.326 -1.266
H -1.344 0.197 1.391
O 1.469 -1.021 1.676
C 0.744 -3.681 -0.308
H -0.293 2.223 2.081
H 0.259 3.722 -0.137
C -0.857 2.339 1.158
H -0.151 1.972 -2.135
C 2.185 -1.573 -0.328
C 0.882 -2.246 -0.562
C 0.047 2.659 -0.041

### CSCC(=S)OCC=O, C5H8O2S2

Rotational constants (GHz): 1.767, 0.683, 0.652

17
CSCC(=S)OCC=O C5H8O2S2
H 1.895 1.253 1.101
H 1.942 -1.200 -2.387
S -0.266 -1.629 0.925
C -1.768 1.619 1.461
C 0.891 0.865 1.261
H -0.793 -0.440 -1.959
H 0.720 0.682 2.318
C 1.197 -1.376 -1.615
C -0.184 -1.318 -2.236
H 1.354 -2.349 -1.154
O -0.566 -2.150 -3.016
C 0.693 -0.389 0.470
O 1.380 -0.322 -0.673
H -2.527 2.342 1.170
H -2.064 0.630 1.122
H -1.662 1.626 2.543
S -0.242 2.154 0.672

### COCC(C)(C)O, C5H12O2

Rotational constants (GHz): 4.505, 1.584, 1.556

19
COCC(C)(C)O C5H12O2
C -0.015 -0.904 0.020
C 1.118 -1.065 1.023
H -1.989 -1.674 -0.356
H -1.307 0.623 -0.761
C 0.272 2.651 -0.782
C -1.197 -1.780 0.384
H -1.588 -1.515 1.366
H 1.961 -0.433 0.750
C -0.458 0.547 -0.071
H -0.770 0.918 0.913
H 1.018 -0.653 -1.592
H 1.446 -2.103 1.036
H -0.044 3.131 0.149
O 0.628 1.306 -0.560
H -0.541 2.728 -1.510
O 0.411 -1.327 -1.272
H -0.884 -2.822 0.404
H 0.791 -0.788 2.026
H 1.149 3.161 -1.167